# Reaction enthalpies from bond strengths, calculated (gas phase, 298.15 K, bond dissociation enthalpies in kcal/mol, ±0.5 kcal/mol)

NCC(=O)NCC1CCC1 + S (hydrogen sulfide) → SCC1CCC1 + NCC(N)=O
Broken: C-N in NCC(=O)NCC1CCC1 96.8, S-H in S (hydrogen sulfide) 90.9
Formed: C-S in SCC1CCC1 74.5, N-H in NCC(N)=O 113.4
ΔH = 187.7 - 187.9 = -0.2 kcal/mol

NCC(=O)NCCCO + S (hydrogen sulfide) → NCC(=O)S + NCCCO
Broken: C-N in NCC(=O)NCCCO 100.6, S-H in S (hydrogen sulfide) 90.9
Formed: C-S in NCC(=O)S 74.0, N-H in NCCCO 100.4
ΔH = 191.5 - 174.4 = 17.1 kcal/mol

NCC(=O)NCCCl + BrBr (bromine) → O=C(CBr)NCCCl + NBr
Broken: C-N in NCC(=O)NCCCl 84.2, Br-Br in BrBr (bromine) 46.0
Formed: C-Br in O=C(CBr)NCCCl 66.0, N-Br in NBr 52.1
ΔH = 130.2 - 118.1 = 12.1 kcal/mol

NCC(=O)NCOC(F)(F)F + ClCl (chlorine) → NC(Cl)C(=O)NCOC(F)(F)F + Cl (hydrogen chloride)
Broken: C-H in NCC(=O)NCOC(F)(F)F 86.9, Cl-Cl in ClCl (chlorine) 57.8
Formed: C-Cl in NC(Cl)C(=O)NCOC(F)(F)F 70.7, H-Cl in Cl (hydrogen chloride) 103.0
ΔH = 144.7 - 173.7 = -29.0 kcal/mol